Computed positions (Å), relaxed molecules. Atoms in no particular order

atom,x (Å),y (Å),z (Å)
H1,-3.993,0.717,-0.846
H2,3.509,-0.837,1.368
H3,2.322,-0.200,2.533
C4,-0.669,0.052,0.031
H5,0.240,0.608,-1.846
C6,-2.930,0.574,-0.765
C7,1.629,-0.344,0.528
O8,2.026,0.015,-0.542
C9,2.467,-0.840,1.665
C10,-0.652,0.499,-1.257
S11,-2.256,-0.008,0.701
H12,2.155,-1.845,1.939
H13,-2.191,1.166,-2.697
C14,-1.973,0.798,-1.707
O15,0.315,-0.359,0.895

Bonds of each atom but hydrogen, with their lengths:
C4: C10 1.363, S11 1.724, O15 1.372
C6: H1 1.076, S11 1.715, C14 1.361
C7: O8 1.196, C9 1.497, O15 1.364
O8: C7 1.196
C9: H2 1.084, H3 1.088, C7 1.497, H12 1.087
C10: C4 1.363, H5 1.074, C14 1.427
S11: C4 1.724, C6 1.715
C14: C6 1.361, C10 1.427, H13 1.078
O15: C4 1.372, C7 1.364

Double bond: C7=O8
Aromatic bonds: C4:C10, C4:S11, C6:S11, C6:C14, C10:C14

SMILES: CC(=O)Oc1cccs1

Atoms in the order of the SMILES: C9, C7, O8, O15, C4, C10, C14, C6, S11

atom,x (Å),y (Å),z (Å)
H1,-0.479,-2.750,-0.352
C2,0.044,1.461,0.544
Cl3,-0.589,2.843,-1.705
H4,0.431,-2.328,1.132
H5,1.269,-0.152,1.168
H6,0.645,2.183,1.077
C7,-1.121,1.940,-0.237
H8,-1.733,1.118,-0.589
H9,-1.730,2.641,0.326
C10,0.405,0.180,0.608
O11,-0.293,-0.795,-0.040
C12,0.264,-2.085,0.084
O13,1.505,-2.193,-0.536
H14,1.384,-2.060,-1.480

Bonds of each atom but hydrogen, with their lengths:
C2: H6 1.080, C7 1.482, C10 1.332
Cl3: C7 1.804
C7: C2 1.482, Cl3 1.804, H8 1.084, H9 1.086
C10: C2 1.332, H5 1.082, O11 1.363
O11: C10 1.363, C12 1.411
C12: H1 1.088, H4 1.089, O11 1.411, O13 1.391
O13: C12 1.391, H14 0.961

Double bond: C2=C10

SMILES: OCO/C=C\CCl

Atoms in the order of the SMILES: O13, C12, O11, C10, C2, C7, Cl3